Bond dissociation enthalpies, computed (gas phase, 298.15 K, some bonds left out, from a machine-learned potential, ±1.8 kJ/mol)

O=[N+]([O-])OCCc1ccco1

| bond | radicals formed | bond dissociation enthalpy (kJ/mol) |
| --- | --- | --- |
| N-O | O=[N+][O-] + [O]CCc1ccco1 | 172.6 |
| C-C | [CH2]O[N+](=O)[O-] + [CH2]c1ccco1 | 313.4 |
| C-O | [O][N+](=O)[O-] + [CH2]Cc1ccco1 | 350.1 |
| C-H | O=[N+]([O-])OC[CH]c1ccco1 + hydrogen atom ([H]) | 356.7 |
| C-C | [CH2]CO[N+](=O)[O-] + [c]1ccco1 | 471.2 |
| C-H | O=[N+]([O-])OCCc1cc[c]o1 + hydrogen atom ([H]) | 502.3 |
| C-H | O=[N+]([O-])OCCc1c[c]co1 + hydrogen atom ([H]) | 502.6 |
| C-H | O=[N+]([O-])OCCc1[c]cco1 + hydrogen atom ([H]) | 503.0 |

O=[N+]([O-])OCCc1ccncc1

| bond | radicals formed | bond dissociation enthalpy (kJ/mol) |
| --- | --- | --- |
| N-O | O=[N+][O-] + [O]CCc1ccncc1 | 171.8 |
| C-C | [CH2]O[N+](=O)[O-] + [CH2]c1ccncc1 | 329.1 |
| C-O | [O][N+](=O)[O-] + [CH2]Cc1ccncc1 | 348.0 |
| C-H | O=[N+]([O-])OC[CH]c1ccncc1 + hydrogen atom ([H]) | 376.1 |
| C-H | O=[N+]([O-])O[CH]Cc1ccncc1 + hydrogen atom ([H]) | 413.7 |
| C-C | [CH2]CO[N+](=O)[O-] + [c]1ccncc1 | 430.7 |
| C-H | O=[N+]([O-])OCCc1c[c]ncc1 + hydrogen atom ([H]) | 449.7 |
| C-H | O=[N+]([O-])OCCc1[c]cncc1 + hydrogen atom ([H]) | 473.8 |

CC(C)(C)CF

| bond | radicals formed | bond dissociation enthalpy (kJ/mol) |
| --- | --- | --- |
| C-C | methyl radical ([CH3]) + C[C](C)CF | 368.3 |
| C-C | tert-butyl radical (C[C](C)C) + [CH2]F | 376.4 |
| C-H | CC(C)(C)[CH]F + hydrogen atom ([H]) | 420.0 |
| C-H | [CH2]C(C)(C)CF + hydrogen atom ([H]) | 429.5 |
| C-F | [CH2]C(C)(C)C + fluorine atom ([F]) | 477.7 |

fluoromethane (CF)

| bond | radicals formed | bond dissociation enthalpy (kJ/mol) |
| --- | --- | --- |
| C-H | [CH2]F + hydrogen atom ([H]) | 422.7 |
| C-F | methyl radical ([CH3]) + fluorine atom ([F]) | 461.5 |

CP(C)CF

| bond | radicals formed | bond dissociation enthalpy (kJ/mol) |
| --- | --- | --- |
| C-P | C[P]C + [CH2]F | 304.6 |
| C-P | methyl radical ([CH3]) + C[P]CF | 318.5 |
| C-H | CP(C)[CH]F + hydrogen atom ([H]) | 405.5 |
| C-H | [CH2]P(C)CF + hydrogen atom ([H]) | 412.5 |
| C-F | [CH2]P(C)C + fluorine atom ([F]) | 440.5 |

C[Si](C)(C)CF

| bond | radicals formed | bond dissociation enthalpy (kJ/mol) |
| --- | --- | --- |
| C-Si | C[Si](C)C + [CH2]F | 365.3 |
| C-Si | methyl radical ([CH3]) + C[Si](C)CF | 387.8 |
| C-H | C[Si](C)(C)[CH]F + hydrogen atom ([H]) | 396.1 |
| C-H | [CH2][Si](C)(C)CF + hydrogen atom ([H]) | 422.6 |
| C-F | [CH2][Si](C)(C)C + fluorine atom ([F]) | 439.1 |

FCC(F)(F)F

| bond | radicals formed | bond dissociation enthalpy (kJ/mol) |
| --- | --- | --- |
| C-C | [CH2]F + F[C](F)F | 409.3 |
| C-H | F[CH]C(F)(F)F + hydrogen atom ([H]) | 428.4 |
| C-F | fluorine atom ([F]) + [CH2]C(F)(F)F | 461.7 |
| C-F | FC[C](F)F + fluorine atom ([F]) | 528.6 |

FCCF

| bond | radicals formed | bond dissociation enthalpy (kJ/mol) |
| --- | --- | --- |
| C-C | [CH2]F + [CH2]F | 387.7 |
| C-H | F[CH]CF + hydrogen atom ([H]) | 416.3 |
| C-F | fluorine atom ([F]) + [CH2]CF | 469.0 |